## Conformers, calculated (gas phase, atoms numbered as in the SMILES, hydrogens last, ±0.4 kJ/mol)

### O=S(=O)(Nc1cncs1)[C@@H]1CCC[C@H]2c3[nH]cnc3[C@H]12

conformer  shape                                                                                                                  relative energy (kJ/mol)
1          O1-S2-N4-C5 -56°; S2-N4-C5-C6 -124°; O1-S2-C10-C11 -65°; hydrogen bond N4-H···N18 2.12 Å                               0.0
2          O1-S2-N4-C5 -56°; S2-N4-C5-C6 63°; O1-S2-C10-C11 -65°; hydrogen bond N4-H···N18 2.10 Å                                 1.4
3          O1-S2-N4-C5 157°; S2-N4-C5-C6 149°; O1-S2-C10-C11 -93°; S2 on C10 axial; C15 on C14 equatorial; C19 on C20 equatorial  16.3
4          O1-S2-N4-C5 110°; S2-N4-C5-C6 113°; O1-S2-C10-C11 -58°                                                                 29.2

### CC(=O)CN(C/C=N\O)c1ccccc1B(O)O

conformer  shape                                                                                       relative energy (kJ/mol)
1          C1-C2-C4-N5 34°; C2-C4-N5-C6 -158°; C4-N5-C6-C7 77°; N5-C6-C7-N8 -169°; C7-N8-O9-H27 178°   0.0
2          C1-C2-C4-N5 -68°; C2-C4-N5-C6 -63°; C4-N5-C6-C7 78°; N5-C6-C7-N8 62°; C7-N8-O9-H27 -10°     2.4
3          C1-C2-C4-N5 -35°; C2-C4-N5-C6 159°; C4-N5-C6-C7 62°; N5-C6-C7-N8 -110°; C7-N8-O9-H27 179°   5.8
4          C1-C2-C4-N5 -42°; C2-C4-N5-C6 -72°; C4-N5-C6-C7 169°; N5-C6-C7-N8 171°; C7-N8-O9-H27 -179°  12.3

### C=C[C@@H](C=O)OC=N

conformer  shape                                                                   relative energy (kJ/mol)
1          C1-C2-C3-C4 104°; C2-C3-C4-O5 101°; C2-C3-O6-C7 172°; C3-O6-C7-N8 -3°   0.0
2          C1-C2-C3-C4 -119°; C2-C3-C4-O5 115°; C2-C3-O6-C7 165°; C3-O6-C7-N8 -4°  2.3
3          C1-C2-C3-C4 -15°; C2-C3-C4-O5 104°; C2-C3-O6-C7 166°; C3-O6-C7-N8 -3°   5.6
4          C1-C2-C3-C4 123°; C2-C3-C4-O5 -34°; C2-C3-O6-C7 -71°; C3-O6-C7-N8 -2°   6.3
5          C1-C2-C3-C4 20°; C2-C3-C4-O5 -79°; C2-C3-O6-C7 82°; C3-O6-C7-N8 -1°     6.8

### O=[N+]([O-])c1ccc(/C=C\CO)cc1

conformer  shape                                                                          relative energy (kJ/mol)
1          O1-N2-C4-C5 -179°; C6-C7-C8-C9 -146°; C8-C9-C10-O11 -88°; C9-C10-O11-H20 -56°  0.0
2          O1-N2-C4-C5 179°; C6-C7-C8-C9 38°; C8-C9-C10-O11 138°; C9-C10-O11-H20 -63°     0.5
3          O1-N2-C4-C5 1°; C6-C7-C8-C9 -39°; C8-C9-C10-O11 96°; C9-C10-O11-H20 168°       1.2
4          O1-N2-C4-C5 0°; C6-C7-C8-C9 33°; C8-C9-C10-O11 40°; C9-C10-O11-H20 180°        13.8

### NC(=O)C1C[C@@H]2CCCC[C@H]2C1

conformer  shape                                                                           relative energy (kJ/mol)
1          H13-N1-C2-O3 -7°; N1-C2-C4-C5 -89°; C5 on C6 equatorial; C12 on C11 equatorial  0.0
2          H13-N1-C2-O3 8°; N1-C2-C4-C5 -40°; C5 on C6 equatorial; C12 on C11 equatorial   6.7
3          H13-N1-C2-O3 177°; N1-C2-C4-C5 -142°                                            24.8
4          H13-N1-C2-O3 -174°; N1-C2-C4-C5 154°                                            25.2
5          H13-N1-C2-O3 8°; N1-C2-C4-C5 79°                                                31.9

### NC(=O)[C@H]1C[C@H]2CCCC[C@H]2C1

conformer  shape                                relative energy (kJ/mol)
1          H13-N1-C2-O3 0°; N1-C2-C4-C5 127°    0.0
2          H13-N1-C2-O3 -177°; N1-C2-C4-C5 64°  5.5
3          H13-N1-C2-O3 -10°; N1-C2-C4-C5 -76°  7.0